**Isomers, calculated (isolated molecules, 298.15 K)**

C4H6F3NO3 (±0.009 eV)

isomer: relative enthalpy (eV)
OCC/C(=N/O)OC(F)(F)F: 0.000
OCC/C(=N\O)OC(F)(F)F: 0.007

C4H12N2OSi (±0.016 eV)

C[Si](C)(C)NC(N)=O: 0.000
NCCN(C=O)C[SiH3]: 3.313
N=C(C[SiH3])OCCN: 3.442
N=C(CCN)OC[SiH3]: 3.695

C12H17N5O4S (±0.04 eV)

NC(=O)c1cc(NC(=O)C2NCCCN2)ccc1S(N)(=O)=O: 0.000
C[C@@]1(S(=O)(=O)N(C(N)=O)c2ccnc(/C=N/O)c2)CCCN1: 2.047
CN(C1CCC1)[C@@H](C(=O)Nc1cncnc1)C(=O)S(N)(=O)=O: 2.262
O=C(Cn1cnnn1)OCN1CC[C@@H]2[C@@H](CC1)S[C@H]2C(=O)O: 2.280
CC(=O)[C@@H]1CCCN[C@@]1(OCN1CC1)OC(=O)c1nnns1: 3.531

C5H9FO3 (±0.018 eV)

CC(=O)O[C@@H](F)CCO: 0.000
COC(=O)C[C@@H](F)CO: 0.263
COC(=O)C[C@@H](F)OC: 0.395
COC(=O)[C@@H](CO)CF: 0.408
FCOCOC[C@@H]1CO1: 2.367

C5H9N4OP (±0.02 eV)

CP(C)c1cn(C(N)=O)nn1: 0.000
CP(C)c1nn[nH]c1/C=N\O: 2.162

C12H14O2 (±0.03 eV)

CC(=O)C[C@@H](C=O)Cc1ccccc1: 0.000
O=CCC(CC=O)Cc1ccccc1: 0.318
O=CC[C@@H](C=O)CCc1ccccc1: 0.363
C=CC[C@@H](CC=O)Oc1ccccc1: 1.095
O=CC[C@@H](Cc1ccccc1)[C@@H]1CO1: 1.301
O=CC[C@@H](C[C@H]1CO1)c1ccccc1: 1.326
CC#C[C@@H](CO)COc1ccccc1: 1.959
C#CCC[C@@H](CO)Oc1ccccc1: 2.047